Relaxed molecules: computed positions (Å); atoms in the order of the SMILES, hydrogens last

Positions:
O1 -0.188 3.109 -1.579
N2 0.771 2.507 -2.043
O3 1.766 3.008 -2.547
C4 0.720 1.077 -1.984
C5 1.384 -0.021 -2.108
C6 -0.047 -0.109 -1.545
C7 -0.267 -0.415 -0.104
C8 -1.299 -1.275 0.264
C9 -1.530 -1.589 1.598
C10 -0.712 -1.023 2.558
F11 -0.928 -1.315 3.849
C12 0.320 -0.161 2.232
C13 0.536 0.139 0.894
H14 2.287 -0.562 -2.320
H15 -0.819 -0.491 -2.205
H16 -1.932 -1.705 -0.500
H17 -2.326 -2.254 1.898
H18 0.930 0.264 3.015
H19 1.337 0.816 0.629

Bonds of each atom but hydrogen, with their lengths:
O1: N2 1.224
N2: O1 1.224, O3 1.223, C4 1.432
O3: N2 1.223
C4: N2 1.432, C5 1.289, C6 1.479
C5: C4 1.289, C6 1.540, H14 1.074
C6: C4 1.479, C5 1.540, C7 1.489, H15 1.085
C7: C6 1.489, C8 1.393, C13 1.396
C8: C7 1.393, C9 1.390, H16 1.081
C9: C8 1.390, C10 1.382, H17 1.080
C10: C9 1.382, F11 1.341, C12 1.384
F11: C10 1.341
C12: C10 1.384, C13 1.388, H18 1.080
C13: C7 1.396, C12 1.388, H19 1.082

Double bonds: O1=N2, C4=C5
Aromatic bonds: C7:C8, C7:C13, C8:C9, C9:C10, C10:C12, C12:C13

SMILES: O=[N+]([O-])C1=C[C@H]1c1ccc(F)cc1

---

Positions:
O1 2.169 1.318 -0.459
C2 1.272 0.626 -0.870
C3 1.346 -0.024 -2.234
F4 0.472 -1.081 -2.342
N5 0.051 0.458 -0.199
C6 0.034 -0.131 0.938
B7 -1.357 -0.230 1.683
O8 -1.394 -0.810 2.905
O9 -2.469 0.262 1.093
H10 1.095 0.719 -2.991
H11 2.361 -0.378 -2.393
H12 0.955 -0.542 1.358
H13 -2.277 -0.820 3.281
H14 -2.257 0.631 0.229

Bonds of each atom but hydrogen, with their lengths:
O1: C2 1.205
C2: O1 1.205, C3 1.513, N5 1.403
C3: C2 1.513, F4 1.376, H10 1.090, H11 1.087
F4: C3 1.376
N5: C2 1.403, C6 1.281
C6: N5 1.281, B7 1.581, H12 1.093
B7: C6 1.581, O8 1.353, O9 1.352
O8: B7 1.353, H13 0.960
O9: B7 1.352, H14 0.963

Double bonds: O1=C2, N5=C6

SMILES: O=C(CF)/N=C/B(O)O

---

Positions:
C1 -0.670 -2.429 -3.254
C2 0.591 -2.413 -2.825
C3 1.037 -2.924 -1.487
C4 1.580 -1.789 -0.637
O5 2.766 -1.693 -0.391
C6 0.579 -0.811 -0.150
C7 0.946 0.206 0.644
C8 0.074 1.232 1.210
C9 -1.316 1.229 1.037
C10 -2.099 2.227 1.596
C11 -1.512 3.248 2.341
C12 -0.135 3.262 2.522
C13 0.650 2.260 1.962
H14 -1.464 -2.844 -2.646
H15 -0.938 -2.039 -4.225
H16 1.366 -1.993 -3.457
H17 1.836 -3.657 -1.598
H18 0.193 -3.387 -0.972
H19 -0.447 -0.958 -0.460
H20 2.001 0.277 0.887
H21 -1.788 0.442 0.466
H22 -3.171 2.210 1.454
H23 -2.127 4.021 2.778
H24 0.329 4.051 3.099
H25 1.722 2.270 2.105

Bonds of each atom but hydrogen, with their lengths:
C1: C2 1.332, H14 1.083, H15 1.080
C2: C1 1.332, C3 1.500, H16 1.085
C3: C2 1.500, C4 1.518, H17 1.090, H18 1.092
C4: C3 1.518, O5 1.215, C6 1.482
O5: C4 1.215
C6: C4 1.482, C7 1.341, H19 1.082
C7: C6 1.341, C8 1.461, H20 1.085
C8: C7 1.461, C9 1.401, C13 1.398
C9: C8 1.401, C10 1.386, H21 1.081
C10: C9 1.386, C11 1.394, H22 1.081
C11: C10 1.394, C12 1.389, H23 1.080
C12: C11 1.389, C13 1.391, H24 1.082
C13: C8 1.398, C12 1.391, H25 1.082

Double bonds: C1=C2, C4=O5, C6=C7
Aromatic bonds: C8:C9, C8:C13, C9:C10, C10:C11, C11:C12, C12:C13

SMILES: C=CCC(=O)/C=C/c1ccccc1

---

Positions:
C1 -2.802 3.730 -1.856
O2 -1.621 3.611 -1.087
C3 -1.040 2.382 -1.041
C4 -1.531 1.254 -1.687
C5 -0.850 0.040 -1.570
C6 0.310 -0.058 -0.819
C7 1.045 -1.363 -0.647
O8 0.531 -2.294 -1.592
C9 0.870 -1.889 0.750
C10 1.871 -2.119 1.607
B11 1.685 -2.671 3.053
O12 0.478 -2.772 3.686
O13 2.794 -3.082 3.726
C14 0.790 1.085 -0.173
C15 0.129 2.294 -0.280
H16 -2.619 3.480 -2.902
H17 -3.104 4.769 -1.780
H18 -3.594 3.090 -1.462
H19 -2.429 1.299 -2.283
H20 -1.227 -0.835 -2.079
H21 2.113 -1.196 -0.823
H22 0.967 -3.134 -1.434
H23 -0.167 -2.085 1.018
H24 2.883 -1.920 1.260
H25 -0.251 -2.425 3.172
H26 2.581 -3.399 4.606
H27 1.693 1.025 0.422
H28 0.496 3.182 0.213

Bonds of each atom but hydrogen, with their lengths:
C1: O2 1.414, H16 1.091, H17 1.085, H18 1.092
O2: C1 1.414, C3 1.360
C3: O2 1.360, C4 1.390, C15 1.398
C4: C3 1.390, C5 1.397, H19 1.079
C5: C4 1.397, C6 1.385, H20 1.080
C6: C5 1.385, C7 1.508, C14 1.398
C7: C6 1.508, O8 1.423, C9 1.503, H21 1.095
O8: C7 1.423, H22 0.960
C9: C7 1.503, C10 1.338, H23 1.089
C10: C9 1.338, B11 1.559, H24 1.088
B11: C10 1.559, O12 1.367, O13 1.361
O12: B11 1.367, H25 0.957
O13: B11 1.361, H26 0.959
C14: C6 1.398, C15 1.382, H27 1.083
C15: C3 1.398, C14 1.382, H28 1.080

Double bond: C9=C10
Aromatic bonds: C3:C4, C3:C15, C4:C5, C5:C6, C6:C14, C14:C15

SMILES: COc1ccc([C@H](O)/C=C/B(O)O)cc1

---

Positions:
C1 0.148 1.585 2.888
C2 -0.286 2.516 2.043
C3 -0.871 2.211 0.704
O4 -0.818 0.839 0.437
C5 -1.717 0.358 -0.479
C6 -1.642 -0.878 -0.982
C7 -0.643 -1.921 -0.756
C8 -0.760 -3.108 -1.491
C9 0.153 -4.142 -1.344
C10 1.212 -4.014 -0.452
C11 1.341 -2.845 0.289
C12 0.427 -1.808 0.143
S13 0.009 3.120 -0.606
C14 1.594 2.351 -0.640
O15 0.146 4.477 -0.160
O16 -0.663 2.830 -1.840
H17 0.560 1.868 3.846
H18 0.088 0.533 2.650
H19 -0.230 3.569 2.283
H20 -1.891 2.606 0.618
H21 -2.498 1.045 -0.770
H22 -2.436 -1.124 -1.674
H23 -1.581 -3.213 -2.189
H24 0.039 -5.047 -1.925
H25 1.927 -4.816 -0.334
H26 2.158 -2.738 0.989
H27 0.542 -0.910 0.728
H28 2.154 2.883 -1.405
H29 2.067 2.468 0.332
H30 1.473 1.305 -0.906

Bonds of each atom but hydrogen, with their lengths:
C1: C2 1.330, H17 1.081, H18 1.080
C2: C1 1.330, C3 1.493, H19 1.081
C3: C2 1.493, O4 1.399, S13 1.821, H20 1.097
O4: C3 1.399, C5 1.371
C5: O4 1.371, C6 1.337, H21 1.080
C6: C5 1.337, C7 1.462, H22 1.082
C7: C6 1.462, C8 1.401, C12 1.402
C8: C7 1.401, C9 1.387, H23 1.083
C9: C8 1.387, C10 1.391, H24 1.081
C10: C9 1.391, C11 1.390, H25 1.081
C11: C10 1.390, C12 1.390, H26 1.081
C12: C7 1.402, C11 1.390, H27 1.078
S13: C3 1.821, C14 1.762, O15 1.435, O16 1.435
C14: S13 1.762, H28 1.087, H29 1.087, H30 1.086
O15: S13 1.435
O16: S13 1.435

Double bonds: C1=C2, C5=C6, S13=O15, S13=O16
Aromatic bonds: C7:C8, C7:C12, C8:C9, C9:C10, C10:C11, C11:C12

SMILES: C=C[C@H](O/C=C\c1ccccc1)S(C)(=O)=O

---

Positions:
O1 2.289 -1.604 -0.297
C2 1.660 -0.963 -1.101
C3 0.152 -0.904 -1.149
C4 -0.345 0.548 -1.284
C5 -0.028 1.404 -0.098
C6 -0.772 1.576 1.038
C7 -0.144 2.421 1.993
C8 1.071 2.876 1.567
S9 1.449 2.282 0.007
C10 -0.461 -1.600 0.030
C11 -0.999 -2.950 -0.074
O12 -1.874 -1.814 -0.077
H13 2.177 -0.372 -1.881
H14 -0.149 -1.428 -2.063
H15 0.078 0.987 -2.191
H16 -1.425 0.516 -1.418
H17 -1.736 1.110 1.176
H18 -0.574 2.682 2.947
H19 1.755 3.530 2.079
H20 -0.136 -1.254 1.004
H21 -0.933 -3.473 -1.020
H22 -1.059 -3.570 0.810

Bonds of each atom but hydrogen, with their lengths:
O1: C2 1.205
C2: O1 1.205, C3 1.510, H13 1.107
C3: C2 1.510, C4 1.541, C10 1.500, H14 1.096
C4: C3 1.541, C5 1.497, H15 1.093, H16 1.089
C5: C4 1.497, C6 1.369, S9 1.721
C6: C5 1.369, C7 1.421, H17 1.080
C7: C6 1.421, C8 1.366, H18 1.078
C8: C7 1.366, S9 1.712, H19 1.076
S9: C5 1.721, C8 1.712
C10: C3 1.500, C11 1.457, O12 1.433, H20 1.084
C11: C10 1.457, O12 1.434, H21 1.083, H22 1.081
O12: C10 1.433, C11 1.434

Double bond: O1=C2
Aromatic bonds: C5:C6, C5:S9, C6:C7, C7:C8, C8:S9

SMILES: O=C[C@H](Cc1cccs1)[C@@H]1CO1